## Reaction enthalpies from bond strengths (computed, gas phase, 298.15 K, bond dissociation enthalpies in kJ/mol, machine-learned potential, ±2 kJ/mol)

CC#CCC(=O)CCO + CCl (chloromethane) → CC#CC + O=C(CCl)CCO
Broken: C-C in CC#CCC(=O)CCO 492.2, C-Cl in CCl (chloromethane) 349.7
Formed: C-C in CC#CC 523.6, C-Cl in O=C(CCl)CCO 316.5
ΔH = 841.9 - 840.1 = 1.8 kJ/mol